Reaction thermochemistry, computed (isolated molecules, 298.15 K, ±0.8 kcal/mol)

reaction                                                                                                 type                                              reaction enthalpy (kcal/mol)  ΔG (kcal/mol)
O=C(CCCO)OC(=O)CC1CO1 + methane, C = ethyloxirane, CCC1CO1 + O=COC(=O)CCCO                               exchange of groups with methane                   8.0                           4.5
O=C(CCCO)OC(=O)CC1CO1 = C=CCC(=O)OC(=O)CC1CO1 + water, O                                                 loss of water                                     12.3                          -0.6
O=C(CCCO)OC(=O)CC1CO1 + water, O = carboxymethyloxirane, O=C(O)CC1CO1 + O=C(O)CCCO                       hydrolysis of the C(=O)-O bond                    -8.8                          -11.3
O=C(CCCO)OC(=O)CC1CO1 + methane, C = CC(=O)OC(=O)CC1CO1 + 1-propanol, CCCO                               exchange of groups with methane                   4.8                           1.1
O=C(CCCO)OC(=O)CC1CO1 + chlorine, ClCl = O=C(CCCO)OC(=O)CC1OC1Cl + hydrogen chloride, Cl                 chlorination of a saturated carbon                -29.4                         -29.2
O=C(CCCO)OC(=O)CC1CO1 + water, O = O=C(CCCO)OC(=O)CC(O)CO                                                opening of the epoxide with water                 -23.5                         -12.0
O=C(CCCO)OC(=O)CC1CO1 = O=CCCC(=O)OC(=O)CC1CO1 + hydrogen, [H][H]                                        loss of hydrogen from the alcohol                 17.9                          8.4
O=C(CCCO)OC(=O)CC1CO1 + chlorine, ClCl = O=C(CC(Cl)CO)OC(=O)CC1CO1 + hydrogen chloride, Cl               chlorination of a saturated carbon                -27.1                         -27.5
O=C(CCCO)OC(=O)Cc1cccs1 = C=CCC(=O)OC(=O)Cc1cccs1 + water, O                                             loss of water                                     10.3                          -1.6
O=C(CCCO)OC(=O)Cc1cccs1 + nitric acid, O[N+](=O)[O-] = O=C(CCCO)OC(=O)Cc1cc([N+](=O)[O-])cs1 + water, O  nitration of the aromatic ring with nitric acid   -27.4                         -26.2
O=C(CCCO)OC(=O)Cc1cccs1 + water, O = O=C(O)CCCO + 2-carboxymethylthiophene, O=C(O)Cc1cccs1               hydrolysis of the C(=O)-O bond                    -8.1                          -10.5
O=C(CCCO)OC(=O)Cc1cccs1 + methane, C = 1-butanol, CCCCO + O=COC(=O)Cc1cccs1                              exchange of groups with methane                   11.4                          7.2
O=C(CCCO)OC(=O)Cc1cccs1 = O=CCCC(=O)OC(=O)Cc1cccs1 + hydrogen, [H][H]                                    loss of hydrogen from the alcohol                 18.5                          9.5
O=C(CCCO)OC(=O)Cc1cccs1 + chlorine, ClCl = O=C(CCCO)OC(=O)Cc1cc(Cl)cs1 + hydrogen chloride, Cl           chlorination of the aromatic ring                 -26.0                         -25.5
O=C(CCCO)OC(=O)Cc1cccs1 + chlorine, ClCl = O=C(Cc1cccs1)OC(=O)CC(Cl)CO + hydrogen chloride, Cl           chlorination of a saturated carbon                -28.9                         -28.4
O=C(CCCO)OC(=O)Cc1cccs1 + chlorine, ClCl = O=C(CCCO)OC(=O)Cc1ccc(Cl)s1 + hydrogen chloride, Cl           chlorination of the aromatic ring                 -24.2                         -24.5
O=C(CCCl)OC(=O)CC1CC1 + water, O = O=C(CCO)OC(=O)CC1CC1 + hydrogen chloride, Cl                          exchange of chlorine for hydroxyl                 3.9                           4.2
O=C(CCCl)OC(=O)CC1CC1 + chlorine, ClCl = O=C(CC(Cl)Cl)OC(=O)CC1CC1 + hydrogen chloride, Cl               chlorination of a saturated carbon                -26.4                         -25.7
O=C(CCCl)OC(=O)CC1CC1 + methane, C = CC(=O)OC(=O)CC1CC1 + chloroethane, CCCl                             exchange of groups with methane                   1.2                           -2.0
O=C(CCCl)OC(=O)CC1CC1 + hydrogen, [H][H] = CC(C)CC(=O)OC(=O)CCCl                                         opening of the three-membered ring with hydrogen  -38.3                         -30.8
O=C(CCCl)OC(=O)CC1CC1 + chlorine, ClCl = O=C(CCCl)OC(=O)CC1CC1Cl + hydrogen chloride, Cl                 chlorination of a saturated carbon                -28.1                         -27.8
O=C(CCCl)OC(=O)CC1CC1 + hydrogen, [H][H] = CCCCC(=O)OC(=O)CCCl                                           opening of the three-membered ring with hydrogen  -36.5                         -28.4
O=C(CCCl)OC(=O)CC1CC1 + water, O = carboxymethylcyclopropane, O=C(O)CC1CC1 + O=C(O)CCCl                  hydrolysis of the C(=O)-O bond                    -10.4                         -12.7
O=C(CCCl)OC(=O)CC1CC1 + methane, C = CCC(=O)OC(=O)CC1CC1 + chloromethane, CCl                            exchange of groups with methane                   3.0                           1.2
O=C(CCF)OC(=O)CCCl + chlorine, ClCl = O=C(CCCl)OC(=O)CC(F)Cl + hydrogen chloride, Cl                     chlorination of a saturated carbon                -29.7                         -28.9
O=C(CCF)OC(=O)CCCl + methane, C = CCC(=O)OC(=O)CCF + chloromethane, CCl                                  exchange of groups with methane                   2.5                           0.4
O=C(CCF)OC(=O)CCCl + methane, C = CC(=O)OC(=O)CCF + chloroethane, CCCl                                   exchange of groups with methane                   1.1                           -1.7
O=C(CCF)OC(=O)CCCl + water, O = O=C(CCO)OC(=O)CCF + hydrogen chloride, Cl                                exchange of chlorine for hydroxyl                 3.4                           3.8
O=C(CCF)OC(=O)CCCl = C=CC(=O)OC(=O)CCF + hydrogen chloride, Cl                                           loss of hydrogen chloride                         13.7                          2.8
O=C(CCF)OC(=O)CCCl + water, O = O=C(O)CCCl + O=C(O)CCF                                                   hydrolysis of the C(=O)-O bond                    -11.0                         -13.4
O=C(CCF)OC(=O)CCCl + chlorine, ClCl = O=C(CCCl)OC(=O)C(Cl)CF + hydrogen chloride, Cl                     chlorination of a saturated carbon                -23.9                         -23.7